Calculated isomers (gas phase, 298.15 K)

C8H14O2 (±0.02 eV)

isomer,relative enthalpy (eV)
CC(C)(C)CC(=O)/C=C\O,0.070
CO[C@H]1CO[C@H](C2CC2)C1,1.839
CCC(=O)CC(=O)C(C)C,0.000

C5H10N2O3 (±0.009 eV)

isomer,relative enthalpy (eV)
COC(=O)/C(CCN)=N\O,0.096
COC(=O)/C(CCN)=N/O,0.000

C14H13N (±0.011 eV)

isomer,relative enthalpy (eV)
C[C@@H]1C=C[C@H](c2ccc(C#N)cc2)C=C1,0.000
C[C@@H]1C=C[C@@H](c2ccc(C#N)cc2)C=C1,0.001

C8H13NO4 (±0.02 eV)

isomer,relative enthalpy (eV)
COC(CC#N)(CCC(=O)O)OC,0.970
C=C[C@H](CN)OC(=O)CC(=O)OC,0.921
CC(=O)N[C@H](CC=O)COC(C)=O,0.000
COC(=O)/C(O)=C/C(=O)CN(C)C,1.349
CC(=O)OCC(=O)/C=C(\O)N(C)C,0.456
CC(=O)O[C@H]1C[C@H](N(C)C)OC1=O,0.450
COC(=O)[C@H]1CCN(C(=O)OC)C1,0.132
C=C(C)COC(=O)OCNC(C)=O,0.333
COC(=O)CNC(=O)OCC1CC1,0.836
COC(=O)N1CC[C@H](OC)CC1=O,0.581
COC(=O)[C@H]1CCC[C@@H](C(N)=O)O1,0.033
C[C@H](CC1CC1)OC(=O)C[N+](=O)[O-],3.881

C12H10FNO3S (±0.03 eV)

isomer,relative enthalpy (eV)
O=S(=O)(c1cccc(F)c1)c1ccccc1NO,1.617
O=C(O)C(=O)[C@H]1CCC[C@@]1(F)C#Cc1ccns1,1.152
CC(=O)c1c(S(C)(=O)=O)cc2cnccc2c1F,0.000

C9H13N5O2S2 (±0.03 eV)

isomer,relative enthalpy (eV)
CC(=O)N(CO)c1nc(SCN)c2c(n1)SCN2,0.000
O=S(=O)(Nc1ccncn1)[C@]12NCC[C@H]1NCS2,0.700
CN(C)[C@H]1SN[C@H](Sc2nccnn2)[C@@H]1C(=O)O,2.007